**Isomers of C12H21BrN2O5S, calculated (gas phase, 298.15 K, ±0.3 kcal/mol)**

isomer: enthalpy above the lowest of these (kcal/mol)
CC(C)(CS(N)(=O)=O)[C@@H]1CC[C@](/C=N\O)(C(=O)OCBr)C1: 1.9
CC(C)(CS(N)(=O)=O)[C@@H]1CC[C@](/C=N/O)(C(=O)OCBr)C1: 0.0
CC(C)(CS(N)(=O)=O)[C@@H]1CC[C@@](/C=N\O)(C(=O)OCBr)C1: 1.5
CC(C)(CS(N)(=O)=O)[C@@H]1CC[C@@](/C=N/O)(C(=O)OCBr)C1: 0.1